**Vibrations (calculated, gas phase, harmonic)**

O=C(Oc1ccncc1)[C@H]1CC[C@H]2COC[C@H]21, C13H15NO3:

Vibrational wavenumbers, cm⁻¹: 32, 50, 57, 65, 102, 156, 187, 210, 260, 297, 322, 374, 394, 409, 422, 523, 528, 570, 614, 668, 678, 703, 732, 746, 788, 805, 834, 846, 877, 884, 903, 916, 942, 952, 980, 992, 1005, 1007, 1008, 1015, 1048, 1070, 1078, 1080, 1100, 1128, 1159, 1166, 1190, 1208, 1224, 1228, 1240, 1258, 1263, 1290, 1293, 1299, 1322, 1340, 1345, 1359, 1361, 1365, 1401, 1406, 1444, 1489, 1504, 1513, 1523, 1530, 1630, 1637, 1815, 2999, 3014, 3049, 3071, 3075, 3083, 3093, 3113, 3116, 3127, 3141, 3177, 3180, 3214, 3217
Zero-point energy: 7.242 eV
Entropy at 298.15 K (vibrations below 60 cm^-1 counted as 60): 493.2 J/(mol K)
Rotational constants (GHz): 1.111, 0.307, 0.279

O=C(Oc1ccncc1)[C@H]1CC[C@H]2COC[C@@H]21, C13H15NO3:

Vibrational wavenumbers, cm⁻¹: 15, 28, 43, 56, 104, 129, 142, 187, 238, 259, 280, 325, 386, 393, 430, 457, 523, 552, 581, 599, 669, 677, 724, 745, 762, 803, 826, 861, 867, 892, 900, 929, 956, 974, 976, 991, 1001, 1010, 1031, 1036, 1065, 1079, 1100, 1102, 1136, 1147, 1155, 1169, 1186, 1205, 1224, 1229, 1243, 1260, 1266, 1274, 1305, 1309, 1326, 1333, 1352, 1358, 1374, 1382, 1418, 1425, 1444, 1497, 1516, 1528, 1530, 1534, 1629, 1636, 1820, 2998, 3007, 3019, 3024, 3054, 3065, 3076, 3103, 3108, 3113, 3132, 3179, 3181, 3215, 3235
Zero-point energy: 7.217 eV
Entropy at 298.15 K (vibrations below 60 cm^-1 counted as 60): 506.0 J/(mol K)
Rotational constants (GHz): 1.127, 0.240, 0.205